Heats of reaction (calculated, isolated molecules, 298.15 K, ±0.02 to 0.05 eV)

reaction: type; heat of reaction (eV)
COC(=O)c1cccc(C(=O)NCC(C)=O)c1 + hydrogen cyanide, C#N → COC(=O)c1cccc(C(=O)NCC(C)(O)C#N)c1: addition of hydrogen cyanide to the carbonyl group; -0.534
COC(=O)c1cccc(C(=O)NCC(C)=O)c1 + nitric acid, O[N+](=O)[O-] → COC(=O)c1ccc([N+](=O)[O-])c(C(=O)NCC(C)=O)c1 + water, O: nitration of the aromatic ring with nitric acid; -1.031
COC(=O)c1cccc(C(=O)NCC(C)=O)c1 + hydroxylamine, NO → COC(=O)c1cccc(C(=O)NCC(C)=NO)c1 + water, O: oxime formation; -0.399
COC(=O)c1cccc(C(=O)NCC(C)=O)c1 + chlorine, ClCl → COC(=O)c1cc(C(=O)NCC(C)=O)ccc1Cl + hydrogen chloride, Cl: chlorination of the aromatic ring; -1.034
C=CCC(=O)C=CC + hydrogen chloride, Cl → C=CCC(=O)CC(C)Cl: addition of hydrogen chloride to the C=C bond; -0.611
C=CCC(=O)C=CC + hydrogen, [H][H] → C=CCC(O)C=CC: hydrogenation of the C=O bond; -0.568
C=CCC(=O)C=CC + methane, C → propene, C=CC + C=CCC(C)=O: exchange of groups with methane; 0.256
C=CCC(=O)C=CC + 1,3-butadiene, C=CC=C → CC=CC(=O)CC1CC=CCC1: Diels-Alder reaction with 1,3-butadiene; -1.763
C=CC=NC(=O)O + methane, C → propene, C=CC + C=NC(=O)O: exchange of groups with methane; 0.523
C=CC=NC(=O)O + methane, C → ethylene, C=C + CC=NC(=O)O: exchange of groups with methane; 0.314
C=CC=NC(=O)O + water, O → O=C(O)N=CCCO: addition of water to the C=C bond; -0.347
C=CC=NC(=O)O + methylamine, CN → C=CC=NC(=O)NC + water, O: condensation of the acid with methylamine; -0.494
CCC(F)CC(C)(C)C + chlorine, ClCl → CC(Cl)C(F)CC(C)(C)C + hydrogen chloride, Cl: chlorination of a saturated carbon; -1.318
CCC(F)CC(C)(C)C + chlorine, ClCl → CCC(F)CC(C)(C)CCl + hydrogen chloride, Cl: chlorination of a saturated carbon; -1.286
CCC(F)CC(C)(C)C + methane, C → neopentane, CC(C)(C)C + CCC(C)F: exchange of groups with methane; 0.014
CCC(F)CC(C)(C)C + methane, C → ethane, CC + CC(F)CC(C)(C)C: exchange of groups with methane; 0.113